## Enthalpies of isomers (calculated, isolated molecules, 298.15 K, from a machine-learned potential, ±0.3 kcal/mol)

### C11H12O

isomer: relative enthalpy (kcal/mol)
C#CC[C@@H]1C=C[C@@H]([C@H]2CO2)C=C1: 0.0
C#CC[C@@H]1C=C[C@H]([C@H]2CO2)C=C1: 0.0

### C4H5ClN2O

NCc1cc(Cl)no1: 19.3
NCc1cc(Cl)on1: 20.0
CNc1coc(Cl)n1: 0.0